**Proton affinities, calculated (isolated molecules, 298.15 K, from a machine-learned potential, ±0.5 kcal/mol)**

CC(C)(C)CCS:

{"ion_formed": "CC(C)(C)CC[SH2+]", "atom": "S", "proton_affinity_kcal_per_mol": 192.8}

CSc1cccc(NCc2ccccc2)c1:

{"ion_formed": "CSc1cccc([NH2+]Cc2ccccc2)c1", "atom": "N", "proton_affinity_kcal_per_mol": 223.5}
{"ion_formed": "C[SH+]c1cccc(NCc2ccccc2)c1", "atom": "S", "proton_affinity_kcal_per_mol": 209.4}

C=CC(CS)CCN(C)C:

{"ion_formed": "C=CC(CS)CC[NH+](C)C", "atom": "N", "proton_affinity_kcal_per_mol": 234.5}

CC(=O)c1ccc2ccc(S(C)(=O)=O)nc2c1:

{"ion_formed": "CC(=O)c1ccc2ccc(S(C)(=O)=O)[nH+]c2c1", "atom": "N", "proton_affinity_kcal_per_mol": 217.9}
{"ion_formed": "CC(=O)c1ccc2ccc(S(C)(=O)=[OH+])nc2c1", "atom": "O", "proton_affinity_kcal_per_mol": 202.0}
{"ion_formed": "CC(=[OH+])c1ccc2ccc(S(C)(=O)=O)nc2c1", "atom": "O", "proton_affinity_kcal_per_mol": 200.5}

c1coc(-c2ccn[nH]2)c1:

{"ion_formed": "c1coc(-c2cc[nH+][nH]2)c1", "atom": "N", "proton_affinity_kcal_per_mol": 219.5}

CS(=O)C(O)C=CCN:

{"ion_formed": "CS(=O)C(O)C=CC[NH3+]", "atom": "N", "proton_affinity_kcal_per_mol": 230.5}

O=CCC(=O)c1cccc(S)c1:

{"ion_formed": "O=CCC(=[OH+])c1cccc(S)c1", "atom": "O", "proton_affinity_kcal_per_mol": 209.2}
{"ion_formed": "O=CCC(=O)c1cccc([SH2+])c1", "atom": "S", "proton_affinity_kcal_per_mol": 186.7}

O=S(=O)(CO)NCC(F)(F)F:

{"ion_formed": "O=S(=[OH+])(CO)NCC(F)(F)F", "atom": "O", "proton_affinity_kcal_per_mol": 186.8}
{"ion_formed": "O=S(=O)(C[OH2+])NCC(F)(F)F", "atom": "O", "proton_affinity_kcal_per_mol": 178.1}

C#CCOC(=O)c1cccc(CC)c1:

{"ion_formed": "C#CCOC(=[OH+])c1cccc(CC)c1", "atom": "O", "proton_affinity_kcal_per_mol": 204.4}

NN(C#COCc1ccccc1)c1ccon1:

{"ion_formed": "NN(C#COCc1ccccc1)c1cco[nH+]1", "atom": "N", "proton_affinity_kcal_per_mol": 224.2}
{"ion_formed": "[NH3+]N(C#COCc1ccccc1)c1ccon1", "atom": "N", "proton_affinity_kcal_per_mol": 216.6}
{"ion_formed": "N[NH+](C#COCc1ccccc1)c1ccon1", "atom": "N", "proton_affinity_kcal_per_mol": 201.6}
{"ion_formed": "NN(C#C[OH+]Cc1ccccc1)c1ccon1", "atom": "O", "proton_affinity_kcal_per_mol": 185.7}